Geometry, computed (gas phase, Å, at the energy minimum):

13
C3H6O3S
H -0.15 -1.23 1.22
C -1.08 -0.27 -0.43
H -2.65 -1.00 -1.11
S 2.22 -0.62 -0.42
H -0.81 0.37 1.55
O 1.00 1.74 0.15
C -0.25 -0.22 0.82
O -0.84 0.32 -1.46
O -2.16 -1.05 -0.28
H 1.63 0.47 1.56
H 0.53 1.71 -0.69
C 1.12 0.42 0.60
H 1.44 -0.65 -1.50

Structure: O=C(O)C[C@H](O)S

24
C8H16
H 1.72 -1.82 -2.97
C 1.05 -0.55 -1.33
H 3.18 -0.30 -1.64
C 0.03 -0.60 -0.20
C 2.46 -0.28 -0.82
H 0.84 0.94 1.07
H 0.77 0.27 -2.00
H -0.95 -0.87 -0.61
C -1.86 1.86 2.12
H 1.29 -2.69 -1.49
C -2.61 0.89 1.24
H -1.54 2.79 1.68
H -1.06 -0.18 2.37
H 2.55 0.68 -0.33
H 0.02 -2.04 -2.53
H -3.40 0.31 1.69
H -2.79 1.19 0.22
C 1.02 -1.85 -2.13
C -1.19 0.60 1.63
H 2.76 -1.06 -0.11
H 0.31 -1.42 0.48
H -0.34 1.51 -0.09
C -0.11 0.69 0.59
H -2.14 1.92 3.16

Structure: CC(C)CCC1CC1